Bond strengths (calculated, gas phase, 298.15 K, machine-learned potential, ±2 kJ/mol):

**Nc1nonc1C=Nc1nn[nH]n1**

{"bond": "C-N", "radicals_formed": "[NH2] + [c]1nonc1C=Nc1nn[nH]n1", "bond_dissociation_enthalpy_kj_per_mol": 489.6}
{"bond": "C-C", "radicals_formed": "Nc1[c]non1 + [CH]=Nc1nn[nH]n1", "bond_dissociation_enthalpy_kj_per_mol": 499.2}
{"bond": "C-N", "radicals_formed": "[N]=Cc1nonc1N + [c]1nn[nH]n1", "bond_dissociation_enthalpy_kj_per_mol": 437.2}
{"bond": "N-H", "radicals_formed": "[NH]c1nonc1C=Nc1nn[nH]n1 + [H]", "bond_dissociation_enthalpy_kj_per_mol": 417.5}
{"bond": "C-H", "radicals_formed": "Nc1nonc1[C]=Nc1nn[nH]n1 + [H]", "bond_dissociation_enthalpy_kj_per_mol": 435.4}
{"bond": "N-H", "radicals_formed": "Nc1nonc1C=NC1=N[N]N=N1 + [H]", "bond_dissociation_enthalpy_kj_per_mol": 439.2}

**CC(C)(C)CC=C=Cc1ccc(N)cc1**

{"bond": "C-C", "radicals_formed": "[CH3] + C[C](C)CC=C=Cc1ccc(N)cc1", "bond_dissociation_enthalpy_kj_per_mol": 365.3}
{"bond": "C-C", "radicals_formed": "C[C](C)C + [CH2]C=C=Cc1ccc(N)cc1", "bond_dissociation_enthalpy_kj_per_mol": 312.2}
{"bond": "C-C", "radicals_formed": "[CH2]C(C)(C)C + [CH]=C=Cc1ccc(N)cc1", "bond_dissociation_enthalpy_kj_per_mol": 306.6}
{"bond": "C-C", "radicals_formed": "[CH]=C=CCC(C)(C)C + Nc1cc[c]cc1", "bond_dissociation_enthalpy_kj_per_mol": 403.6}
{"bond": "C-N", "radicals_formed": "CC(C)(C)CC=C=Cc1cc[c]cc1 + [NH2]", "bond_dissociation_enthalpy_kj_per_mol": 435.9}
{"bond": "C-H", "radicals_formed": "[CH2]C(C)(C)CC=C=Cc1ccc(N)cc1 + [H]", "bond_dissociation_enthalpy_kj_per_mol": 427.5}
{"bond": "C-H", "radicals_formed": "CC(C)(C)[CH]C=C=Cc1ccc(N)cc1 + [H]", "bond_dissociation_enthalpy_kj_per_mol": 368.6}
{"bond": "C-H", "radicals_formed": "CC(C)(C)C[C]=C=Cc1ccc(N)cc1 + [H]", "bond_dissociation_enthalpy_kj_per_mol": 333.7}
{"bond": "C-H", "radicals_formed": "CC(C)(C)CC=C=[C]c1ccc(N)cc1 + [H]", "bond_dissociation_enthalpy_kj_per_mol": 356.8}
{"bond": "C-H", "radicals_formed": "CC(C)(C)CC=C=Cc1[c]cc(N)cc1 + [H]", "bond_dissociation_enthalpy_kj_per_mol": 472.2}
{"bond": "C-H", "radicals_formed": "CC(C)(C)CC=C=Cc1c[c]c(N)cc1 + [H]", "bond_dissociation_enthalpy_kj_per_mol": 472.5}
{"bond": "N-H", "radicals_formed": "CC(C)(C)CC=C=Cc1ccc([NH])cc1 + [H]", "bond_dissociation_enthalpy_kj_per_mol": 369.6}

**CC(=O)CCC=Cc1ccco1**

{"bond": "C-C", "radicals_formed": "[CH3] + O=[C]CCC=Cc1ccco1", "bond_dissociation_enthalpy_kj_per_mol": 353.3}
{"bond": "C-C", "radicals_formed": "C[C]=O + [CH2]CC=Cc1ccco1", "bond_dissociation_enthalpy_kj_per_mol": 351.8}
{"bond": "C-C", "radicals_formed": "[CH2]C(C)=O + [CH2]C=Cc1ccco1", "bond_dissociation_enthalpy_kj_per_mol": 266.5}
{"bond": "C-C", "radicals_formed": "[CH2]CC(C)=O + [CH]=Cc1ccco1", "bond_dissociation_enthalpy_kj_per_mol": 430.5}
{"bond": "C-C", "radicals_formed": "[CH]=CCCC(C)=O + [c]1ccco1", "bond_dissociation_enthalpy_kj_per_mol": 529.6}
{"bond": "C-H", "radicals_formed": "[CH2]C(=O)CCC=Cc1ccco1 + [H]", "bond_dissociation_enthalpy_kj_per_mol": 403.5}
{"bond": "C-H", "radicals_formed": "CC(=O)[CH]CC=Cc1ccco1 + [H]", "bond_dissociation_enthalpy_kj_per_mol": 387.4}
{"bond": "C-H", "radicals_formed": "CC(=O)C[CH]C=Cc1ccco1 + [H]", "bond_dissociation_enthalpy_kj_per_mol": 334.6}
{"bond": "C-H", "radicals_formed": "CC(=O)CC[C]=Cc1ccco1 + [H]", "bond_dissociation_enthalpy_kj_per_mol": 458.7}
{"bond": "C-H", "radicals_formed": "CC(=O)CCC=[C]c1ccco1 + [H]", "bond_dissociation_enthalpy_kj_per_mol": 438.0}
{"bond": "C-H", "radicals_formed": "CC(=O)CCC=Cc1[c]cco1 + [H]", "bond_dissociation_enthalpy_kj_per_mol": 502.0}
{"bond": "C-H", "radicals_formed": "CC(=O)CCC=Cc1c[c]co1 + [H]", "bond_dissociation_enthalpy_kj_per_mol": 501.4}
{"bond": "C-H", "radicals_formed": "CC(=O)CCC=Cc1cc[c]o1 + [H]", "bond_dissociation_enthalpy_kj_per_mol": 500.6}

**CC(C)(C)c1ccc(C(C)(C)C)[nH]1**

{"bond": "C-C", "radicals_formed": "[CH3] + C[C](C)c1ccc(C(C)(C)C)[nH]1", "bond_dissociation_enthalpy_kj_per_mol": 309.6}
{"bond": "C-C", "radicals_formed": "C[C](C)C + CC(C)(C)c1cc[c][nH]1", "bond_dissociation_enthalpy_kj_per_mol": 448.8}
{"bond": "C-H", "radicals_formed": "[CH2]C(C)(C)c1ccc(C(C)(C)C)[nH]1 + [H]", "bond_dissociation_enthalpy_kj_per_mol": 426.0}
{"bond": "C-H", "radicals_formed": "CC(C)(C)c1[c]cc(C(C)(C)C)[nH]1 + [H]", "bond_dissociation_enthalpy_kj_per_mol": 496.7}
{"bond": "N-H", "radicals_formed": "CC(C)(C)C1=CC=C(C(C)(C)C)[N]1 + [H]", "bond_dissociation_enthalpy_kj_per_mol": 369.9}

**Fc1ccc(C=CCS)cc1**

{"bond": "C-F", "radicals_formed": "[F] + SCC=Cc1cc[c]cc1", "bond_dissociation_enthalpy_kj_per_mol": 529.9}
{"bond": "C-C", "radicals_formed": "Fc1cc[c]cc1 + [CH]=CCS", "bond_dissociation_enthalpy_kj_per_mol": 492.5}
{"bond": "C-C", "radicals_formed": "[CH]=Cc1ccc(F)cc1 + [CH2]S", "bond_dissociation_enthalpy_kj_per_mol": 398.5}
{"bond": "C-S", "radicals_formed": "[CH2]C=Cc1ccc(F)cc1 + [SH]", "bond_dissociation_enthalpy_kj_per_mol": 235.1}
{"bond": "C-H", "radicals_formed": "Fc1[c]cc(C=CCS)cc1 + [H]", "bond_dissociation_enthalpy_kj_per_mol": 481.5}
{"bond": "C-H", "radicals_formed": "Fc1c[c]c(C=CCS)cc1 + [H]", "bond_dissociation_enthalpy_kj_per_mol": 470.4}
{"bond": "C-H", "radicals_formed": "Fc1ccc([C]=CCS)cc1 + [H]", "bond_dissociation_enthalpy_kj_per_mol": 438.3}
{"bond": "C-H", "radicals_formed": "Fc1ccc(C=[C]CS)cc1 + [H]", "bond_dissociation_enthalpy_kj_per_mol": 458.6}
{"bond": "C-H", "radicals_formed": "Fc1ccc(C=C[CH]S)cc1 + [H]", "bond_dissociation_enthalpy_kj_per_mol": 329.1}
{"bond": "S-H", "radicals_formed": "Fc1ccc(C=CC[S])cc1 + [H]", "bond_dissociation_enthalpy_kj_per_mol": 367.0}

**CC(=O)NCC(N)C(=O)NCOC(C)=O**

{"bond": "C-C", "radicals_formed": "[CH3] + CC(=O)OCNC(=O)C(N)CN[C]=O", "bond_dissociation_enthalpy_kj_per_mol": 372.7}
{"bond": "C-N", "radicals_formed": "C[C]=O + CC(=O)OCNC(=O)C(N)C[NH]", "bond_dissociation_enthalpy_kj_per_mol": 398.9}
{"bond": "C-N", "radicals_formed": "CC([NH])=O + [CH2]C(N)C(=O)NCOC(C)=O", "bond_dissociation_enthalpy_kj_per_mol": 405.6}
{"bond": "C-C", "radicals_formed": "[CH2]NC(C)=O + CC(=O)OCNC(=O)[CH]N", "bond_dissociation_enthalpy_kj_per_mol": 295.5}
{"bond": "C-N", "radicals_formed": "CC(=O)NC[CH]C(=O)NCOC(C)=O + [NH2]", "bond_dissociation_enthalpy_kj_per_mol": 345.0}
{"bond": "C-C", "radicals_formed": "CC(=O)NC[CH]N + CC(=O)OCN[C]=O", "bond_dissociation_enthalpy_kj_per_mol": 340.3}
{"bond": "C-N", "radicals_formed": "CC(=O)NCC(N)[C]=O + CC(=O)OC[NH]", "bond_dissociation_enthalpy_kj_per_mol": 419.8}
{"bond": "C-N", "radicals_formed": "CC(=O)NCC(N)C([NH])=O + [CH2]OC(C)=O", "bond_dissociation_enthalpy_kj_per_mol": 419.3}
{"bond": "C-O", "radicals_formed": "[CH2]NC(=O)C(N)CNC(C)=O + CC([O])=O", "bond_dissociation_enthalpy_kj_per_mol": 347.5}
{"bond": "C-O", "radicals_formed": "CC(=O)NCC(N)C(=O)NC[O] + C[C]=O", "bond_dissociation_enthalpy_kj_per_mol": 411.7}
{"bond": "C-C", "radicals_formed": "CC(=O)NCC(N)C(=O)NCO[C]=O + [CH3]", "bond_dissociation_enthalpy_kj_per_mol": 393.3}
{"bond": "C-H", "radicals_formed": "[CH2]C(=O)NCC(N)C(=O)NCOC(C)=O + [H]", "bond_dissociation_enthalpy_kj_per_mol": 407.1}
{"bond": "N-H", "radicals_formed": "CC(=O)[N]CC(N)C(=O)NCOC(C)=O + [H]", "bond_dissociation_enthalpy_kj_per_mol": 450.7}
{"bond": "C-H", "radicals_formed": "CC(=O)N[CH]C(N)C(=O)NCOC(C)=O + [H]", "bond_dissociation_enthalpy_kj_per_mol": 397.7}
{"bond": "C-H", "radicals_formed": "CC(=O)NC[C](N)C(=O)NCOC(C)=O + [H]", "bond_dissociation_enthalpy_kj_per_mol": 353.6}
{"bond": "N-H", "radicals_formed": "CC(=O)NCC([NH])C(=O)NCOC(C)=O + [H]", "bond_dissociation_enthalpy_kj_per_mol": 423.6}
{"bond": "N-H", "radicals_formed": "CC(=O)NCC(N)C(=O)[N]COC(C)=O + [H]", "bond_dissociation_enthalpy_kj_per_mol": 454.0}
{"bond": "C-H", "radicals_formed": "CC(=O)NCC(N)C(=O)N[CH]OC(C)=O + [H]", "bond_dissociation_enthalpy_kj_per_mol": 402.4}
{"bond": "C-H", "radicals_formed": "[CH2]C(=O)OCNC(=O)C(N)CNC(C)=O + [H]", "bond_dissociation_enthalpy_kj_per_mol": 412.6}

**CC1CC(C)C(=O)O1**

{"bond": "C-C", "radicals_formed": "[CH3] + CC1C[CH]OC1=O", "bond_dissociation_enthalpy_kj_per_mol": 377.2}
{"bond": "C-C", "radicals_formed": "CC1C[CH]C(=O)O1 + [CH3]", "bond_dissociation_enthalpy_kj_per_mol": 358.1}
{"bond": "C-H", "radicals_formed": "[CH2]C1CC(C)C(=O)O1 + [H]", "bond_dissociation_enthalpy_kj_per_mol": 431.1}
{"bond": "C-H", "radicals_formed": "C[C]1CC(C)C(=O)O1 + [H]", "bond_dissociation_enthalpy_kj_per_mol": 401.3}
{"bond": "C-H", "radicals_formed": "CC1[CH]C(C)C(=O)O1 + [H]", "bond_dissociation_enthalpy_kj_per_mol": 418.1}
{"bond": "C-H", "radicals_formed": "C[C]1CC(C)OC1=O + [H]", "bond_dissociation_enthalpy_kj_per_mol": 381.3}
{"bond": "C-H", "radicals_formed": "[CH2]C1CC(C)OC1=O + [H]", "bond_dissociation_enthalpy_kj_per_mol": 428.0}

**C#CC(CC=O)CC(F)F**

{"bond": "C-C", "radicals_formed": "[C]#C + O=CC[CH]CC(F)F", "bond_dissociation_enthalpy_kj_per_mol": 514.7}
{"bond": "C-C", "radicals_formed": "C#C[CH]CC(F)F + [CH2]C=O", "bond_dissociation_enthalpy_kj_per_mol": 296.8}
{"bond": "C-C", "radicals_formed": "C#CC([CH2])CC(F)F + [CH]=O", "bond_dissociation_enthalpy_kj_per_mol": 351.9}
{"bond": "C-C", "radicals_formed": "C#C[CH]CC=O + [CH2]C(F)F", "bond_dissociation_enthalpy_kj_per_mol": 334.5}
{"bond": "C-C", "radicals_formed": "C#CC([CH2])CC=O + F[CH]F", "bond_dissociation_enthalpy_kj_per_mol": 403.1}
{"bond": "C-F", "radicals_formed": "C#CC(C[CH]F)CC=O + [F]", "bond_dissociation_enthalpy_kj_per_mol": 507.6}
{"bond": "C-H", "radicals_formed": "[C]#CC(CC=O)CC(F)F + [H]", "bond_dissociation_enthalpy_kj_per_mol": 558.6}
{"bond": "C-H", "radicals_formed": "C#C[C](CC=O)CC(F)F + [H]", "bond_dissociation_enthalpy_kj_per_mol": 365.7}
{"bond": "C-H", "radicals_formed": "C#CC([CH]C=O)CC(F)F + [H]", "bond_dissociation_enthalpy_kj_per_mol": 386.5}
{"bond": "C-H", "radicals_formed": "C#CC(C[C]=O)CC(F)F + [H]", "bond_dissociation_enthalpy_kj_per_mol": 375.0}
{"bond": "C-H", "radicals_formed": "C#CC([CH]C(F)F)CC=O + [H]", "bond_dissociation_enthalpy_kj_per_mol": 428.6}
{"bond": "C-H", "radicals_formed": "C#CC(CC=O)C[C](F)F + [H]", "bond_dissociation_enthalpy_kj_per_mol": 426.3}